Conformers, calculated (gas phase, atoms numbered as in the SMILES, hydrogens last, from a machine-learned potential, ±0.4 kJ/mol)

COc1nc(CN)n[nH]1:

conformer  shape                                                  ΔE (kJ/mol)
1          C1-O2-C3-N4 -1°; N4-C5-C6-N7 59°; C5-C6-N7-H15 60°     0.0
2          C1-O2-C3-N4 0°; N4-C5-C6-N7 -180°; C5-C6-N7-H15 57°    0.7
3          C1-O2-C3-N4 0°; N4-C5-C6-N7 53°; C5-C6-N7-H15 -54°     4.4
4          C1-O2-C3-N4 1°; N4-C5-C6-N7 -160°; C5-C6-N7-H15 -42°   6.7
5          C1-O2-C3-N4 -179°; N4-C5-C6-N7 -58°; C5-C6-N7-H15 56°  20.2

COc1nc(CNC(C)C)nc2c1NCNC2:

conformer  shape                                                                  ΔE (kJ/mol)
1          C1-O2-C3-N4 0°; N4-C5-C6-N7 143°; C5-C6-N7-C8 -62°; C6-N7-C8-C9 -74°   0.0
2          C1-O2-C3-N4 0°; N4-C5-C6-N7 154°; C5-C6-N7-C8 159°; C6-N7-C8-C9 -169°  1.2
3          C1-O2-C3-N4 0°; N4-C5-C6-N7 42°; C5-C6-N7-C8 -163°; C6-N7-C8-C9 -68°   2.6
4          C1-O2-C3-N4 0°; N4-C5-C6-N7 148°; C5-C6-N7-C8 -84°; C6-N7-C8-C9 -179°  4.6
5          C1-O2-C3-N4 -1°; N4-C5-C6-N7 42°; C5-C6-N7-C8 79°; C6-N7-C8-C9 -61°    5.0

COc1nc(CO)cn1[C@@H](O)C(=O)O:

conformer  shape                                                                                                                          ΔE (kJ/mol)
1          C1-O2-C3-N4 1°; N4-C5-C6-O7 57°; C5-C6-O7-H20 -47°; C8-N9-C10-O11 -63°; N9-C10-O11-H23 103°; hydrogen bond O11-H···O13 2.09 Å  0.0
2          C1-O2-C3-N4 0°; N4-C5-C6-O7 -55°; C5-C6-O7-H20 45°; C8-N9-C10-O11 100°; N9-C10-O11-H23 114°; hydrogen bond O11-H···O13 2.07 Å  1.3
3          C1-O2-C3-N4 0°; N4-C5-C6-O7 56°; C5-C6-O7-H20 -45°; C8-N9-C10-O11 99°; N9-C10-O11-H23 113°; hydrogen bond O11-H···O13 2.08 Å   1.7
4          C1-O2-C3-N4 0°; N4-C5-C6-O7 180°; C5-C6-O7-H20 179°; C8-N9-C10-O11 -68°; N9-C10-O11-H23 97°; hydrogen bond O11-H···O13 2.13 Å  6.7
5          C1-O2-C3-N4 4°; N4-C5-C6-O7 56°; C5-C6-O7-H20 -46°; C8-N9-C10-O11 108°; N9-C10-O11-H23 77°                                     11.0

COc1nc(CS[C@@H]2CCCCCC[C@@H]2S)cs1:

conformer  shape                                                                                        ΔE (kJ/mol)
1          C1-O2-C3-N4 0°; N4-C5-C6-S7 68°; C5-C6-S7-C8 61°; C6-S7-C8-C9 -106°; C14-C15-S16-H38 -65°    0.0
2          C1-O2-C3-N4 4°; N4-C5-C6-S7 -67°; C5-C6-S7-C8 -64°; C6-S7-C8-C9 -95°; C14-C15-S16-H38 170°   3.5
3          C1-O2-C3-N4 0°; N4-C5-C6-S7 71°; C5-C6-S7-C8 -122°; C6-S7-C8-C9 -133°; C14-C15-S16-H38 -60°  4.0
4          C1-O2-C3-N4 -1°; N4-C5-C6-S7 58°; C5-C6-S7-C8 84°; C6-S7-C8-C9 -66°; C14-C15-S16-H38 -69°    7.6
5          C1-O2-C3-N4 -2°; N4-C5-C6-S7 61°; C5-C6-S7-C8 57°; C6-S7-C8-C9 -92°; C14-C15-S16-H38 161°    9.1

COc1nc(CS[C@@H]2CCCCCC[C@H]2S)cs1:

conformer  shape                                                                                        ΔE (kJ/mol)
1          C1-O2-C3-N4 -1°; N4-C5-C6-S7 152°; C5-C6-S7-C8 -60°; C6-S7-C8-C9 -64°; C14-C15-S16-H38 175°  0.0
2          C1-O2-C3-N4 -6°; N4-C5-C6-S7 58°; C5-C6-S7-C8 56°; C6-S7-C8-C9 55°; C14-C15-S16-H38 176°     1.0
3          C1-O2-C3-N4 3°; N4-C5-C6-S7 -76°; C5-C6-S7-C8 104°; C6-S7-C8-C9 59°; C14-C15-S16-H38 177°    8.2
4          C1-O2-C3-N4 0°; N4-C5-C6-S7 177°; C5-C6-S7-C8 177°; C6-S7-C8-C9 -68°; C14-C15-S16-H38 174°   12.5
5          C1-O2-C3-N4 -3°; N4-C5-C6-S7 65°; C5-C6-S7-C8 58°; C6-S7-C8-C9 49°; C14-C15-S16-H38 63°      12.7

COc1nc(F)c(CO)c(OCN)n1:

conformer  shape                                                                                              ΔE (kJ/mol)
1          C1-O2-C3-N4 0°; C5-C7-C8-O9 118°; C7-C8-O9-H20 63°; C7-C10-O11-C12 -178°; C10-O11-C12-N13 -73°     0.0
2          C1-O2-C3-N4 0°; C5-C7-C8-O9 77°; C7-C8-O9-H20 -66°; C7-C10-O11-C12 178°; C10-O11-C12-N13 73°       5.0
3          C1-O2-C3-N4 0°; C5-C7-C8-O9 -119°; C7-C8-O9-H20 -62°; C7-C10-O11-C12 180°; C10-O11-C12-N13 179°    7.3
4          C1-O2-C3-N4 -180°; C5-C7-C8-O9 -92°; C7-C8-O9-H20 180°; C7-C10-O11-C12 -178°; C10-O11-C12-N13 73°  12.7
5          C1-O2-C3-N4 0°; C5-C7-C8-O9 93°; C7-C8-O9-H20 179°; C7-C10-O11-C12 179°; C10-O11-C12-N13 -178°     14.8